Computed conformers of CCC(=O)COc1ccccc1 (isolated molecules, atoms numbered as in the SMILES, hydrogens last, ±0.4 kJ/mol):

conformer	shape	relative energy (kJ/mol)
1	C1-C2-C3-O4 2°; C2-C3-C5-O6 -26°; C3-C5-O6-C7 -74°; C5-O6-C7-C8 3°	0.0
2	C1-C2-C3-O4 0°; C2-C3-C5-O6 -12°; C3-C5-O6-C7 179°; C5-O6-C7-C8 -1°	2.8
3	C1-C2-C3-O4 112°; C2-C3-C5-O6 -26°; C3-C5-O6-C7 -73°; C5-O6-C7-C8 -179°	3.6